# Geometry and vibrations of OCN[C@H]1CC[C@H]2CCSCC[C@H]2[C@H]2CCCC[C@H]21, C16H29NOS (calculated, gas phase, Å, at the energy minimum)

Harmonic vibrations (cm^-1): 38, 56, 62, 82, 100, 138, 144, 167, 178, 203, 214, 240, 261, 265, 286, 310, 334, 338, 350, 377, 399, 411, 447, 467, 479, 542, 555, 589, 618, 630, 655, 699, 713, 728, 768, 787, 811, 824, 852, 858, 880, 902, 906, 929, 934, 959, 972, 976, 994, 1002, 1007, 1031, 1047, 1055, 1074, 1083, 1100, 1103, 1110, 1123, 1138, 1143, 1146, 1159, 1178, 1181, 1200, 1225, 1231, 1240, 1249, 1261, 1275, 1282, 1289, 1309, 1315, 1326, 1328, 1331, 1337, 1339, 1362, 1366, 1370, 1375, 1379, 1380, 1386, 1388, 1391, 1401, 1406, 1419, 1424, 1431, 1437, 1463, 1482, 1485, 1489, 1490, 1493, 1494, 1499, 1507, 1513, 1519, 1525, 2958, 2973, 2983, 2994, 3004, 3014, 3016, 3024, 3028, 3031, 3032, 3041, 3041, 3048, 3053, 3062, 3063, 3069, 3070, 3078, 3079, 3087, 3092, 3099, 3103, 3122, 3131, 3526, 3836
Zero-point energy: 1155 kJ/mol
Entropy at 298.15 K (vibrations below 60 cm^-1 counted as 60): 571.0 J/(mol K)
Rotational constants (GHz): 0.444, 0.263, 0.208

48
OCN[C@H]1CC[C@H]2CCSCC[C@H]2[C@H]2CCCC[C@H]21
C -0.4985 -1.3493 1.2752
C 3.1439 1.2998 0.0084
C -1.8618 1.3103 -0.7386
S 2.8022 1.8867 -2.7255
H 1.2237 -2.4461 1.9259
O -0.9194 -4.2081 0.7486
H -1.0571 -1.9365 2.0181
H 1.0017 -0.9020 2.7017
H -0.6586 2.0542 0.8164
C 1.9978 -0.7967 0.8029
H -3.0470 -0.6812 0.6956
H 2.0424 -1.3765 -0.1200
H 1.3089 -0.6471 -1.6866
C -0.3122 -3.3160 -0.1839
H 0.7551 -3.4350 -0.0145
C 1.1981 1.0621 -2.9654
H 3.9315 0.9912 0.7025
H 0.8337 2.0809 -0.7493
N -0.6659 -1.9336 -0.0550
C -3.0944 1.9077 -0.0528
H 2.9726 -0.9240 1.2815
H -2.8021 2.0032 2.0961
H 3.4898 -0.1389 -1.6068
H -0.2900 -0.1246 -2.0412
H -0.5402 -3.6239 -1.2058
C 1.8215 0.6938 0.4961
H 3.0832 2.3889 0.0595
H -0.7463 0.4594 2.2973
C -3.2739 1.3424 1.3649
C 0.6578 1.0385 -0.4580
H 4.6455 1.1693 -1.5237
H 1.6041 1.1903 1.4506
C -0.7147 1.1131 0.2563
H -4.3313 1.2963 1.6255
H 0.5006 1.8708 -3.1898
C 0.9564 -1.4047 1.7317
H -1.6120 -1.7862 -0.3816
C -1.0983 0.0588 1.3411
H 1.2642 0.4246 -3.8466
H -2.8706 -0.5027 2.4269
C 3.5891 0.9276 -1.4059
H -2.1236 0.3550 -1.1984
H -1.5392 1.9604 -1.5549
H -2.9986 2.9935 -0.0080
H -1.8567 -4.2578 0.5508
C 0.6985 0.2467 -1.7801
C -2.6291 -0.0317 1.4726
H -3.9808 1.6972 -0.6536